Tautomeric equilibria (calculated, isolated molecules, 298.15 K, ±0.5 kcal/mol):

tautomer A: tautomer B, ΔH (A to B) (kcal/mol), ΔG (A to B) (kcal/mol)
- CCc1cc(N)oc1C(C)(C)C: CCC1=C(C(C)(C)C)OC(=N)C1, 2.0, 2.2